Geometry of S/N=C\C=C/Cc1ccccc1, C10H11NS, computed (gas phase, Å, at the energy minimum):

Rotational constants (GHz): 2.404, 0.294, 0.276

23
S/N=C\C=C/Cc1ccccc1 C10H11NS
N 0.5430 -3.5107 -2.1415
H -0.0660 4.6840 0.1662
C 0.4033 -0.6000 1.1206
H 1.3471 -0.9643 0.7184
H 0.4685 0.6823 -1.2626
C -0.7306 -2.2415 -0.4649
H -0.2817 -4.9051 -3.6784
S -0.8982 -4.1881 -2.7369
H 0.0446 1.4141 2.9292
C 0.0909 1.7827 1.9126
C 0.2787 0.8848 0.8657
H 0.2655 3.0996 -1.7077
C 0.2161 2.7344 -0.6916
H -0.1793 3.8321 2.4870
H -1.6705 -2.6705 -0.7905
C -0.0339 3.1469 1.6638
H 1.4274 -2.2938 -0.8360
C 0.0294 3.6255 0.3616
C 0.4682 -2.6851 -1.1574
C 0.3351 1.3740 -0.4401
H 0.4268 -0.7737 2.1980
H -1.7256 -1.0854 0.9517
C -0.7589 -1.3422 0.5328